**Calculated geometry and vibrations (gas phase, Å, at the energy minimum)**

C(/Cc1ccccc1)=C(/c1cccs1)C1CC1, C16H16S:

Vibrational wavenumbers, cm⁻¹: 24, 33, 55, 67, 77, 116, 141, 168, 212, 240, 276, 313, 360, 406, 413, 458, 485, 525, 570, 586, 600, 629, 630, 689, 710, 712, 744, 762, 790, 803, 839, 851, 857, 865, 874, 900, 910, 924, 931, 959, 991, 1006, 1018, 1031, 1050, 1052, 1060, 1081, 1087, 1100, 1102, 1136, 1154, 1172, 1181, 1200, 1203, 1214, 1229, 1246, 1279, 1296, 1340, 1356, 1372, 1388, 1423, 1470, 1477, 1483, 1488, 1514, 1531, 1567, 1631, 1652, 1690, 3032, 3076, 3144, 3147, 3154, 3159, 3168, 3174, 3186, 3194, 3206, 3210, 3224, 3233, 3246, 3254
Zero-point energy: 170.9 kcal/mol
Entropy at 298.15 K (vibrations below 60 cm^-1 counted as 60): 521.2 J/(mol K)
Rotational constants (GHz): 0.691, 0.256, 0.207

33
C16H16S
C 0.405 -1.144 0.079
C 1.414 0.876 -0.938
C 2.742 -0.538 0.633
C 3.170 -1.891 1.111
C -3.364 -0.979 -0.081
H -0.561 1.706 -0.657
H -1.162 -2.084 -0.990
H 2.551 3.345 -3.192
C -4.440 -0.512 0.662
C -2.058 -0.591 0.224
H -0.824 -0.446 -1.515
H -5.444 -0.826 0.411
H 3.706 -1.940 2.046
H 2.522 -2.731 0.914
S 2.816 1.336 -1.840
C 0.396 1.775 -1.150
H -3.535 -1.655 -0.909
C 1.450 -0.313 -0.074
C -1.855 0.272 1.300
H 0.517 -1.953 0.792
H -0.848 0.571 1.559
C -2.932 0.743 2.047
H 3.637 -1.686 -1.043
C -4.227 0.354 1.730
H -5.063 0.718 2.311
H 3.067 0.301 1.236
C 3.861 -1.270 -0.071
H -2.755 1.411 2.878
H 0.081 3.615 -2.336
C -0.909 -1.082 -0.633
H 4.866 -0.896 0.051
C 2.029 2.700 -2.507
C 0.747 2.816 -2.050

C(/Cc1ccccc1)=C(\c1cccs1)C1CC1, C16H16S:

Vibrational wavenumbers, cm⁻¹: 13, 15, 32, 46, 90, 130, 135, 152, 208, 256, 277, 299, 343, 372, 410, 426, 479, 512, 564, 573, 622, 628, 642, 706, 708, 712, 758, 758, 792, 814, 825, 838, 848, 858, 868, 886, 915, 925, 937, 969, 982, 987, 1004, 1018, 1050, 1062, 1066, 1086, 1094, 1097, 1102, 1127, 1133, 1171, 1197, 1198, 1208, 1225, 1228, 1254, 1270, 1311, 1335, 1352, 1364, 1386, 1432, 1472, 1479, 1482, 1488, 1514, 1532, 1562, 1632, 1652, 1681, 3032, 3107, 3133, 3137, 3142, 3148, 3168, 3170, 3185, 3194, 3206, 3215, 3229, 3231, 3242, 3253
Zero-point energy: 170.6 kcal/mol
Entropy at 298.15 K (vibrations below 60 cm^-1 counted as 60): 523.1 J/(mol K)
Rotational constants (GHz): 0.691, 0.232, 0.194

33
C16H16S
H -3.031 0.754 -2.083
H 0.274 -0.837 1.398
C 0.891 3.309 3.307
H 2.887 3.469 0.578
H 0.800 3.706 4.309
C 1.407 -3.956 -2.007
H 1.206 1.866 -0.257
C -1.201 -0.458 -1.720
C -0.399 -0.990 -0.576
H -2.441 -2.284 -1.879
H -2.387 -1.297 -3.410
C 0.378 -2.204 -0.854
C 1.953 3.696 2.499
C -2.654 -0.105 -1.549
H -3.089 -0.266 -0.575
C 1.114 2.277 0.741
C 0.040 1.886 1.543
H -0.646 0.155 -2.420
C -2.270 -1.322 -2.337
H 0.119 -2.443 -2.980
C 0.567 -2.811 -2.071
H 1.673 -4.560 -2.860
C -0.058 2.409 2.830
H 2.691 4.393 2.867
H -1.496 1.348 0.158
S 1.237 -3.060 0.379
H 2.476 -5.009 -0.398
H -0.883 2.111 3.464
C -0.342 -0.387 0.625
C -0.985 0.910 1.013
H -1.735 0.737 1.789
C 1.840 -4.210 -0.738
C 2.062 3.176 1.212

C(/Cc1ccccc1)=C(/c1ccncc1)C1CC1, C17H17N:

Vibrational wavenumbers, cm⁻¹: 21, 37, 49, 64, 66, 99, 149, 168, 206, 251, 274, 306, 346, 389, 394, 412, 456, 479, 553, 579, 599, 629, 648, 680, 710, 722, 744, 766, 788, 805, 838, 844, 862, 876, 896, 903, 911, 929, 966, 987, 991, 1006, 1007, 1008, 1018, 1035, 1050, 1052, 1082, 1092, 1098, 1103, 1110, 1138, 1159, 1172, 1200, 1205, 1213, 1214, 1231, 1244, 1249, 1278, 1296, 1341, 1356, 1363, 1380, 1426, 1441, 1472, 1483, 1488, 1514, 1531, 1532, 1592, 1631, 1643, 1652, 1701, 3030, 3077, 3140, 3148, 3154, 3160, 3168, 3170, 3172, 3175, 3186, 3194, 3195, 3206, 3207, 3231, 3247
Zero-point energy: 184.5 kcal/mol
Entropy at 298.15 K (vibrations below 60 cm^-1 counted as 60): 526.9 J/(mol K)
Rotational constants (GHz): 0.597, 0.268, 0.206

35
C17H17N
H 3.132 0.694 0.703
C -1.012 -1.199 -0.186
C 0.363 -1.053 0.387
H -0.674 1.547 -0.526
C 2.723 -0.290 0.512
H 3.377 -2.045 -0.674
H 2.668 1.717 -4.063
H -1.063 -0.739 -1.174
H 0.571 -1.668 1.255
C -4.211 0.429 2.215
C 2.131 0.753 -2.223
H -0.842 0.609 1.882
H 2.532 -2.190 1.659
C 3.735 -1.303 0.024
H 4.753 -0.976 -0.125
H -1.214 -2.264 -0.331
N 0.892 2.475 -3.358
H -5.018 0.835 2.807
H 3.857 -1.086 2.233
H -5.492 -0.817 1.021
C 1.352 -0.270 -0.071
C -1.861 0.297 1.689
H -2.684 1.540 3.231
H 3.009 0.123 -2.208
C 1.941 1.653 -3.263
C -3.436 -1.025 0.457
C 1.177 0.668 -1.207
C 0.087 1.534 -1.295
C 3.202 -1.377 1.426
C -2.115 -0.631 0.683
C -4.476 -0.500 1.212
C -0.008 2.404 -2.375
H -0.849 3.081 -2.451
C -2.901 0.823 2.452
H -3.647 -1.751 -0.319

C=C(B(O)O)C1CC1, C5H9BO2:

Vibrational wavenumbers, cm⁻¹: 61, 71, 148, 208, 282, 349, 361, 478, 508, 551, 608, 662, 709, 761, 802, 829, 861, 939, 973, 978, 1022, 1044, 1051, 1084, 1117, 1140, 1190, 1206, 1231, 1357, 1408, 1448, 1456, 1471, 1513, 1667, 3133, 3135, 3138, 3154, 3227, 3228, 3245, 3854, 3860
Zero-point energy: 87.9 kcal/mol
Entropy at 298.15 K (vibrations below 60 cm^-1 counted as 60): 378.0 J/(mol K)
Rotational constants (GHz): 3.594, 1.460, 1.097

17
C5H9BO2
H 0.874 2.174 1.941
H -0.977 -3.096 -1.839
H -1.555 1.653 1.536
H 0.107 -0.173 1.829
O -0.238 -2.513 -1.655
C 0.158 0.358 0.885
C 1.621 -0.342 -0.989
H -1.951 -0.896 0.446
C -0.856 1.472 0.733
C 0.488 -0.499 -0.292
B -0.561 -1.583 -0.715
O -1.813 -1.620 -0.167
H 1.156 2.188 0.143
C 0.597 1.786 0.974
H 2.354 0.411 -0.727
H 1.833 -0.973 -1.841
H -1.237 1.653 -0.262

C=C(C(C)=O)C1CC1, C7H10O:

Vibrational wavenumbers, cm⁻¹: 29, 58, 163, 203, 260, 313, 369, 415, 479, 583, 661, 719, 722, 802, 837, 849, 922, 932, 962, 984, 1050, 1050, 1076, 1116, 1136, 1151, 1212, 1229, 1304, 1394, 1434, 1456, 1477, 1483, 1490, 1516, 1670, 1735, 3053, 3126, 3142, 3146, 3156, 3166, 3215, 3230, 3245, 3249
Zero-point energy: 95.7 kcal/mol
Entropy at 298.15 K (vibrations below 60 cm^-1 counted as 60): 379.1 J/(mol K)
Rotational constants (GHz): 4.141, 1.364, 1.123

18
C7H10O
H -2.915 -1.041 -0.973
C 1.532 -0.398 -0.511
H -2.512 1.382 -1.537
C -2.296 -0.456 -0.311
H -1.958 1.680 0.174
H 1.019 0.321 2.030
H 3.612 -0.704 -0.269
C 0.149 0.325 1.393
C 0.220 -0.006 0.096
C -0.944 -0.020 -0.820
H -2.351 -0.729 0.733
H -0.789 0.608 1.854
H -0.695 -0.296 -1.832
C -2.058 0.982 -0.644
H 2.957 0.576 0.775
H 2.661 -1.112 1.175
O 1.595 -0.705 -1.685
C 2.771 -0.409 0.350

C=C(C)C(=C)C1CC1, C8H12:

Vibrational wavenumbers, cm⁻¹: 66, 87, 191, 232, 244, 348, 364, 403, 480, 506, 618, 689, 730, 786, 801, 835, 862, 917, 920, 946, 962, 982, 1028, 1054, 1069, 1083, 1117, 1140, 1181, 1205, 1232, 1345, 1408, 1428, 1442, 1456, 1472, 1491, 1509, 1516, 1649, 1684, 3037, 3100, 3130, 3143, 3150, 3155, 3156, 3165, 3231, 3245, 3247, 3252
Zero-point energy: 110.8 kcal/mol
Entropy at 298.15 K (vibrations below 60 cm^-1 counted as 60): 375.5 J/(mol K)
Rotational constants (GHz): 3.716, 1.493, 1.143

20
C8H12
H 3.370 0.577 0.505
C -1.152 -0.256 -0.633
H -2.148 -2.159 -0.506
C 1.283 0.287 -0.179
H -2.709 -0.975 0.665
H 0.988 -1.610 1.706
C 2.344 0.574 0.840
H -3.177 -0.821 -1.029
C -2.365 -1.100 -0.362
H -0.789 -1.993 1.405
C 0.086 -1.418 1.144
H -2.083 0.866 -2.155
C -1.186 0.697 -1.575
H 1.632 0.152 -1.195
C 0.067 -0.505 0.161
H 1.856 2.441 -0.278
H 0.681 2.022 1.053
C 1.443 1.682 0.369
H 2.195 0.211 1.845
H -0.335 1.328 -1.779